## Enthalpies of isomers of C8H8O3 (computed, isolated molecules, 298.15 K, from a machine-learned potential, ±0.2 kcal/mol)

isomer,enthalpy above the lowest of these (kcal/mol)
C#C[C@@H]1C[C@@H](C(C)=O)C(=O)O1,0.0
C#C[C@@H]1C[C@H](C(C)=O)C(=O)O1,0.9